**Tautomers, computed (gas phase, 298.15 K, ±3 kJ/mol)**

tautomer A: tautomer B | ΔH (A to B) (kJ/mol) | ΔG (A to B) (kJ/mol) | B at equilibrium (%)
CC(C)(C)C=C(O)Nc1cccc(Cl)c1: CC(C)(C)CC(=O)Nc1cccc(Cl)c1 | -110 | -109 | >99
CC(C)(C)CC(O)=Nc1cccc(Cl)c1: CC(C)(C)CC(=O)Nc1cccc(Cl)c1 | -42 | -43 | >99